Bonds broken and formed, computed (gas phase, 298.15 K, bond dissociation enthalpies in kJ/mol, ±1.9 kJ/mol)

Brc1ccncc1 + C → CBr + c1ccncc1: ΔH 15.4 kJ/mol
  broken: Br-C in Brc1ccncc1 339.1, C-H in C 438.0
  formed: Br-C in CBr 293.5, C-H in c1ccncc1 468.2